Car of single atoms of S, S26, calculated:

Start (Å):
S (-7.70, 0.04, -0.02); S (-5.42, -0.03, -0.04); S (-3.16, -0.05, 0.01); S (-0.83, -0.12, 0.04); S (1.27, 0.01, -0.09); S (3.56, 0.00, -0.09); S (5.80, 0.01, -0.01); S (7.56, 0.44, -0.02); S (7.64, 2.64, -0.06); S (5.75, 3.09, -0.00); S (3.65, 3.40, -0.02); S (2.58, 5.51, -0.04); S (0.88, 6.19, 0.01); S (-1.34, 6.22, 0.01); S (-3.31, 5.62, -0.04); S (-4.31, 3.57, 0.04); S (-6.23, 3.01, 0.01); S (-7.63, 2.23, 0.06); S (-2.56, -2.27, 0.06); S (-6.70, -2.22, 0.02); S (-5.65, -4.15, 0.06); S (-3.55, -4.08, -0.10); S (6.72, -2.20, 0.03); S (2.48, -2.36, -0.11); S (3.48, -4.07, 0.04); S (5.70, -4.20, 0.13)

Relaxed: S11, 3 S4 and S3
Energy released: 1924 kJ/mol, ±2%

Relaxed positions (Å):
S -5.92 -1.50 0.39
S -4.25 -0.57 -0.53
S -1.96 1.99 -0.40
S -0.41 2.74 -1.48
S 0.52 0.93 -2.10
S 2.29 1.43 -2.66
S 5.23 -0.43 -3.02
S 7.11 -0.34 -2.75
S 7.33 0.52 -0.80
S 5.54 0.80 -0.20
S 2.47 1.35 1.35
S 2.27 3.17 0.80
S 1.28 4.32 1.96
S -1.88 5.10 3.21
S -3.12 4.66 1.81
S -4.30 3.07 2.44
S -5.43 2.49 1.00
S -7.42 -0.36 -0.02
S -1.21 1.58 1.48
S -2.82 -1.97 -0.19
S -2.04 -1.58 1.67
S -0.46 -0.33 1.36
S 2.97 -1.83 -0.42
S 0.82 -2.56 -2.54
S 0.28 -3.47 -0.97
S 1.76 -2.97 0.49

Heated to 2200 K, 1.5 ps at each temperature: S11, S4, S3 and 4 S2

* * *

Ladder of single atoms of Br and K, K8Br8:

Start (Å):
K -0.04 3.20 -0.04
Br 0.09 6.30 -0.04
K 0.01 9.50 -0.02
Br -0.01 12.78 -0.06
K 0.13 15.83 -0.08
Br 0.04 18.95 0.05
K 6.76 0.12 0.04
Br 6.65 3.13 -0.04
K 6.64 6.29 0.09
Br 6.56 9.51 0.03
K 6.52 12.62 -0.01
Br 6.65 15.80 -0.05
K 6.74 18.98 0.10
Br 3.30 3.50 -0.04
K 3.39 9.99 0.10
Br 3.35 16.28 0.06

Relaxed: K8Br8
Energy released: 762 kJ/mol, ±2%

Relaxed positions (Å):
K 2.53 6.42 0.44
Br -0.11 8.03 0.39
K -2.48 9.78 -0.30
Br -0.97 12.36 -0.58
K 0.62 14.96 0.24
Br 2.35 17.33 -0.43
K 7.31 2.94 -0.42
Br 9.09 5.28 -0.83
K 6.59 7.02 -1.05
Br 4.41 8.95 0.21
K 5.77 11.65 1.29
Br 7.38 13.92 0.18
K 4.88 15.71 0.17
Br 4.68 4.49 -0.61
K 1.67 10.70 0.09
Br 3.05 13.21 1.31

Heated to 2200 K, 1.5 ps at each temperature: K7Br7 and KBr